Computed positions (Å), a relaxed molecule. Atoms in no particular order

atom  x (Å)   y (Å)   z (Å)
H1    -1.786  3.885   2.005
C2    1.222   -3.591  -1.051
C3    2.021   -1.387  -0.502
H4    3.279   -3.116  -0.664
H5    -0.283  2.035   2.462
H6    -1.325  -1.347  -1.002
C7    0.723   -0.888  -0.584
H8    -0.889  -3.753  -1.404
H9    -2.638  2.396   1.597
C10   0.474   0.544   -0.291
H11   2.838   -0.719  -0.262
H12   -1.180  0.191   1.084
C13   -0.566  0.975   0.649
H14   -1.774  2.907   -0.616
C15   -0.074  -3.093  -1.145
C16   -1.799  3.043   1.315
H17   0.316   2.884   1.031
C18   -0.495  2.264   1.415
O19   -1.997  3.588   0.025
O20   -0.758  1.098   -0.774
H21   1.327   1.204   -0.416
C22   2.270   -2.736  -0.730
C23   -0.325  -1.746  -0.913
H24   1.414   -4.639  -1.232

SMILES: OCC[C@H]1O[C@@H]1c1ccccc1